## Conformers of N#COCc1cnc[nH]1, calculated (gas phase, atoms numbered as in the SMILES, hydrogens last, ±0.1 kcal/mol)

conformer	shape	ΔE (kcal/mol)
1	C2-O3-C4-C5 -65°; O3-C4-C5-C6 -111°	0.00
2	C2-O3-C4-C5 175°; O3-C4-C5-C6 113°	2.22